Heats of reaction (calculated, gas phase, 298.15 K, ±0.6 kcal/mol)

reaction: type; heat of reaction (kcal/mol); Gibbs energy of reaction (kcal/mol)
C#CC1CCCC1c1ccccc1 + ClCl (chlorine) = C#CC1CCCC1c1ccc(Cl)cc1 + Cl (hydrogen chloride): chlorination of the aromatic ring; -29.5; -28.9
C#CC1CCCC1c1ccccc1 + ClCl (chlorine) = C#CC1(Cl)CCCC1c1ccccc1 + Cl (hydrogen chloride): chlorination of a saturated carbon; -28.9; -27.8
C#CC1CCCC1c1ccccc1 + ClCl (chlorine) = C#CC1CCC(Cl)C1c1ccccc1 + Cl (hydrogen chloride): chlorination of a saturated carbon; -30.7; -30.1
C#CC1CCCC1c1ccccc1 + ClCl (chlorine) = C#CC1CCCC1c1cccc(Cl)c1 + Cl (hydrogen chloride): chlorination of the aromatic ring; -29.6; -28.6
C#CC1CCCC1c1ccccc1 + O[N+](=O)[O-] (nitric acid) = C#CC1CCCC1c1ccc([N+](=O)[O-])cc1 + O (water): nitration of the aromatic ring with nitric acid; -31.1; -29.3
C#CC1CCCC1c1ccccc1 + O[N+](=O)[O-] (nitric acid) = C#CC1CCCC1c1cccc([N+](=O)[O-])c1 + O (water): nitration of the aromatic ring with nitric acid; -31.0; -29.4
C#CC1CCCC1c1ccccc1 + [H][H] (hydrogen) = C=CC1CCCC1c1ccccc1: hydrogenation of the C#C bond to C=C; -40.4; -31.3
C#CC1CCCC1c1ccccc1 + C (methane) = C#C (acetylene) + CC1CCCC1c1ccccc1: exchange of groups with methane; 6.4; 6.3
C=CC1CCCC1Br + ClCl (chlorine) = C=CC1CC(Cl)CC1Br + Cl (hydrogen chloride): chlorination of a saturated carbon; -30.2; -29.6
C=CC1CCCC1Br + BrBr (bromine) = BrCC(Br)C1CCCC1Br: addition of bromine to the C=C bond; -29.6; -17.4
C=CC1CCCC1Br + O (water) = OCCC1CCCC1Br: addition of water to the C=C bond; -9.0; 2.2
C=CC1CCCC1Br + Cl (hydrogen chloride) = ClCCC1CCCC1Br: addition of hydrogen chloride to the C=C bond; -14.9; -4.4
C=CC1CCCC1Br = C=CC1=CCCC1 + Br (hydrogen bromide): loss of hydrogen bromide; 10.6; -0.1
C=CC1CCCC1Br + C (methane) = C=C (ethylene) + CC1CCCC1Br: exchange of groups with methane; 4.8; 4.0
C=CC1CCCC1Br + Br (hydrogen bromide) = BrCCC1CCCC1Br: addition of hydrogen bromide to the C=C bond; -17.1; -6.3
C=CC1CCCC1Br = C=CC1C=CCC1 + Br (hydrogen bromide): loss of hydrogen bromide; 16.3; 5.5
C=CC1CCCC1C#N + C=CC=C (1,3-butadiene) = N#CC1CCCC1C1CC=CCC1: Diels-Alder reaction with 1,3-butadiene; -40.0; -24.9
C=CC1CCCC1C#N + Br (hydrogen bromide) = N#CC1CCCC1CCBr: addition of hydrogen bromide to the C=C bond; -17.9; -6.8
C=CC1CCCC1C#N + Cl (hydrogen chloride) = CC(Cl)C1CCCC1C#N: addition of hydrogen chloride to the C=C bond; -18.4; -6.8
C=CC1CCCC1C#N + Br (hydrogen bromide) = CC(Br)C1CCCC1C#N: addition of hydrogen bromide to the C=C bond; -19.9; -8.6
C=CC1CCCC1C#N + BrBr (bromine) = N#CC1CCCC1C(Br)CBr: addition of bromine to the C=C bond; -30.0; -18.1
C=CC1CCCC1C#N + C (methane) = C#N (hydrogen cyanide) + C=CC1CCCC1C: exchange of groups with methane; 9.3; 8.8
C=CC1CCCC1C#N + O (water) = C=CC1CCCC1C(N)=O: addition of water to the C≡N bond; -18.3; -6.4
C=CC1CCCC1C#N + Cl (hydrogen chloride) = N#CC1CCCC1CCCl: addition of hydrogen chloride to the C=C bond; -15.6; -4.7
C=CC1CCCC1C(=O)OC + [H][H] (hydrogen) = CCC1CCCC1C(=O)OC: hydrogenation of the C=C bond; -30.0; -20.7
C=CC1CCCC1C(=O)OC + Cl (hydrogen chloride) = COC(=O)C1CCCC1C(C)Cl: addition of hydrogen chloride to the C=C bond; -18.5; -6.7
C=CC1CCCC1C(=O)OC + O (water) = COC(=O)C1CCCC1C(C)O: addition of water to the C=C bond; -13.2; -1.1
C=CC1CCCC1C(=O)OC + ClCl (chlorine) = C=CC1CCC(Cl)C1C(=O)OC + Cl (hydrogen chloride): chlorination of a saturated carbon; -30.3; -29.2
C=CC1CCCC1C(=O)OC + Br (hydrogen bromide) = COC(=O)C1CCCC1CCBr: addition of hydrogen bromide to the C=C bond; -17.5; -5.4
C=CC1CCCC1C(=O)OC + O (water) = C=CC1CCCC1C(=O)O + CO (methanol): hydrolysis of the C(=O)-O bond; 5.5; 4.7
C=CC1CCCC1C(=O)OC + Br (hydrogen bromide) = COC(=O)C1CCCC1C(C)Br: addition of hydrogen bromide to the C=C bond; -20.3; -8.6
C=CC1CCCC1C(=O)OC + ClCl (chlorine) = C=CC1CCCC1C(=O)OCCl + Cl (hydrogen chloride): chlorination of a saturated carbon; -28.4; -27.2
C=CC1CCCC1C(C)=O + Cl (hydrogen chloride) = CC(=O)C1CCCC1C(C)Cl: addition of hydrogen chloride to the C=C bond; -18.2; -7.2
C=CC1CCCC1C(C)=O + BrBr (bromine) = CC(=O)C1CCCC1C(Br)CBr: addition of bromine to the C=C bond; -29.5; -17.2
C=CC1CCCC1C(C)=O + C=CC=C (1,3-butadiene) = CC(=O)C1CCCC1C1CC=CCC1: Diels-Alder reaction with 1,3-butadiene; -39.3; -24.4
C=CC1CCCC1C(C)=O + ClCl (chlorine) = C=CC1C(Cl)CCC1C(C)=O + Cl (hydrogen chloride): chlorination of a saturated carbon; -31.5; -30.8
C=CC1CCCC1C(C)=O + C (methane) = C=C (ethylene) + CC(=O)C1CCCC1C: exchange of groups with methane; 5.8; 4.4
C=CC1CCCC1C(C)=O + [H][H] (hydrogen) = CCC1CCCC1C(C)=O: hydrogenation of the C=C bond; -29.6; -21.0
C=CC1CCCC1C(C)=O + [H][H] (hydrogen) = C=CC1CCCC1C(C)O: hydrogenation of the C=O bond; -13.3; -4.5
C=CC1CCCC1C(C)=O + Br (hydrogen bromide) = CC(=O)C1CCCC1C(C)Br: addition of hydrogen bromide to the C=C bond; -20.3; -9.3
C=CC1CCCC1C(N)=O + ClCl (chlorine) = C=CC1CCC(Cl)C1C(N)=O + Cl (hydrogen chloride): chlorination of a saturated carbon; -31.3; -30.7
C=CC1CCCC1C(N)=O + Cl (hydrogen chloride) = NC(=O)C1CCCC1CCCl: addition of hydrogen chloride to the C=C bond; -13.5; -2.8
C=CC1CCCC1C(N)=O + C (methane) = C=CC1CCCC1C + NC=O (formamide): exchange of groups with methane; 9.4; 6.3
C=CC1CCCC1C(N)=O + C=CC=C (1,3-butadiene) = NC(=O)C1CCCC1C1CC=CCC1: Diels-Alder reaction with 1,3-butadiene; -38.4; -23.9
C=CC1CCCC1C(N)=O + Br (hydrogen bromide) = CC(Br)C1CCCC1C(N)=O: addition of hydrogen bromide to the C=C bond; -19.9; -9.4
C=CC1CCCC1C(N)=O + [H][H] (hydrogen) = CCC1CCCC1C(N)=O: hydrogenation of the C=C bond; -28.9; -21.3
C=CC1CCCC1C(N)=O + O (water) = CC(O)C1CCCC1C(N)=O: addition of water to the C=C bond; -13.4; -1.8
C=CC1CCCC1C(N)=O + BrBr (bromine) = NC(=O)C1CCCC1C(Br)CBr: addition of bromine to the C=C bond; -29.0; -17.2
C=CC1CCCC1C=C + ClCl (chlorine) = C=CC1CCCC1(Cl)C=C + Cl (hydrogen chloride): chlorination of a saturated carbon; -32.1; -30.9
C=CC1CCCC1C=C + BrBr (bromine) = C=CC1CCCC1C(Br)CBr: addition of bromine to the C=C bond; -29.4; -17.4
C=CC1CCCC1C=C + Cl (hydrogen chloride) = C=CC1CCCC1CCCl: addition of hydrogen chloride to the C=C bond; -15.2; -4.6
C=CC1CCCC1C=C + [H][H] (hydrogen) = C=CC1CCCC1CC: hydrogenation of the C=C bond; -30.1; -21.7
C=CC1CCCC1C=C + O (water) = C=CC1CCCC1CCO: addition of water to the C=C bond; -8.3; 2.5
C=CC1CCCC1C=C + Br (hydrogen bromide) = C=CC1CCCC1C(C)Br: addition of hydrogen bromide to the C=C bond; -18.9; -7.5
C=CC1CCCC1C=C + C=CC=C (1,3-butadiene) = C=CC1CCCC1C1CC=CCC1: Diels-Alder reaction with 1,3-butadiene; -38.6; -23.2
C=CC1CCCC1C=C + Br (hydrogen bromide) = C=CC1CCCC1CCBr: addition of hydrogen bromide to the C=C bond; -17.5; -6.8
C=CC1CCCC1CN + Cl (hydrogen chloride) = CC(Cl)C1CCCC1CN: addition of hydrogen chloride to the C=C bond; -18.0; -6.3
C=CC1CCCC1CN + O (water) = CC(O)C1CCCC1CN: addition of water to the C=C bond; -14.1; -1.2
C=CC1CCCC1CN + ClCl (chlorine) = C=CC1(Cl)CCCC1CN + Cl (hydrogen chloride): chlorination of a saturated carbon; -32.0; -30.6
C=CC1CCCC1CN + C (methane) = C=C (ethylene) + CC1CCCC1CN: exchange of groups with methane; 5.7; 5.0
C=CC1CCCC1CN + C (methane) = C=CC1CCCC1C + CN (methylamine): exchange of groups with methane; 4.4; 2.5
C=CC1CCCC1CN + ClCl (chlorine) = C=CC1CCC(Cl)C1CN + Cl (hydrogen chloride): chlorination of a saturated carbon; -32.6; -31.5
C=CC1CCCC1CN + Br (hydrogen bromide) = CC(Br)C1CCCC1CN: addition of hydrogen bromide to the C=C bond; -20.5; -8.5
C=CC1CCCC1CN + C=CC=C (1,3-butadiene) = NCC1CCCC1C1CC=CCC1: Diels-Alder reaction with 1,3-butadiene; -37.9; -21.9
C=CC1CCCC1CO = C=CC1CCCC1=C + O (water): loss of water; 7.1; -4.1
C=CC1CCCC1CO + C=CC=C (1,3-butadiene) = OCC1CCCC1C1CC=CCC1: Diels-Alder reaction with 1,3-butadiene; -38.4; -23.2
C=CC1CCCC1CO + [H][H] (hydrogen) = CCC1CCCC1CO: hydrogenation of the C=C bond; -28.8; -19.8
C=CC1CCCC1CO + Cl (hydrogen chloride) = OCC1CCCC1CCCl: addition of hydrogen chloride to the C=C bond; -13.4; -3.0
C=CC1CCCC1CO = C=CC1CCCC1C=O + [H][H] (hydrogen): loss of hydrogen from the alcohol; 17.5; 8.7
C=CC1CCCC1CO + Br (hydrogen bromide) = CC(Br)C1CCCC1CO: addition of hydrogen bromide to the C=C bond; -19.2; -8.0
C=CC1CCCC1CO + O (water) = OCCC1CCCC1CO: addition of water to the C=C bond; -9.1; 3.1
C=CC1CCCC1CO + BrBr (bromine) = OCC1CCCC1C(Br)CBr: addition of bromine to the C=C bond; -28.8; -17.3
C=CC1CCCC1O + C=CC=C (1,3-butadiene) = OC1CCCC1C1CC=CCC1: Diels-Alder reaction with 1,3-butadiene; -38.5; -23.5
C=CC1CCCC1O + C (methane) = C=C (ethylene) + CC1CCCC1O: exchange of groups with methane; 6.0; 5.3
C=CC1CCCC1O = C=CC1CCCC1=O + [H][H] (hydrogen): loss of hydrogen from the alcohol; 12.9; 4.7
C=CC1CCCC1O + Br (hydrogen bromide) = OC1CCCC1CCBr: addition of hydrogen bromide to the C=C bond; -16.8; -5.6
C=CC1CCCC1O + ClCl (chlorine) = C=CC1C(O)CCC1Cl + Cl (hydrogen chloride): chlorination of a saturated carbon; -30.9; -30.0
C=CC1CCCC1O + [H][H] (hydrogen) = CCC1CCCC1O: hydrogenation of the C=C bond; -29.1; -20.3
C=CC1CCCC1O + O (water) = CC(O)C1CCCC1O: addition of water to the C=C bond; -13.4; -1.7
C=CC1CCCC1O + Cl (hydrogen chloride) = OC1CCCC1CCCl: addition of hydrogen chloride to the C=C bond; -14.5; -3.3
C=CC1CCCC1OC + BrBr (bromine) = COC1CCCC1C(Br)CBr: addition of bromine to the C=C bond; -30.7; -19.5
C=CC1CCCC1OC + ClCl (chlorine) = C=CC1CCCC1(Cl)OC + Cl (hydrogen chloride): chlorination of a saturated carbon; -35.2; -34.6
C=CC1CCCC1OC + Cl (hydrogen chloride) = COC1CCCC1C(C)Cl: addition of hydrogen chloride to the C=C bond; -18.6; -8.2
C=CC1CCCC1OC + C (methane) = C=C (ethylene) + COC1CCCC1C: exchange of groups with methane; 5.1; 3.7
C=CC1CCCC1OC + C=CC=C (1,3-butadiene) = COC1CCCC1C1CC=CCC1: Diels-Alder reaction with 1,3-butadiene; -39.6; -25.1
C=CC1CCCC1OC + [H][H] (hydrogen) = CCC1CCCC1OC: hydrogenation of the C=C bond; -29.9; -20.9
C=CC1CCCC1OC + O (water) = COC1CCCC1C(C)O: addition of water to the C=C bond; -14.2; -3.1
C=CC1CCCC1OC + O (water) = COC1CCCC1CCO: addition of water to the C=C bond; -10.7; 0.6
C=CC1CCCC1OC(C)=O + O (water) = CC(=O)OC1CCCC1CCO: addition of water to the C=C bond; -9.6; 3.0
C=CC1CCCC1OC(C)=O + C=CC=C (1,3-butadiene) = CC(=O)OC1CCCC1C1CC=CCC1: Diels-Alder reaction with 1,3-butadiene; -40.1; -24.5
C=CC1CCCC1OC(C)=O + BrBr (bromine) = CC(=O)OC1CCCC1C(Br)CBr: addition of bromine to the C=C bond; -29.7; -16.4
C=CC1CCCC1OC(C)=O + Cl (hydrogen chloride) = CC(=O)OC1CCCC1CCCl: addition of hydrogen chloride to the C=C bond; -15.3; -3.9
C=CC1CCCC1OC(C)=O + O (water) = C=CC1CCCC1O + CC(=O)O (acetic acid): hydrolysis of the C(=O)-O bond; 3.2; 1.8
C=CC1CCCC1OC(C)=O + Br (hydrogen bromide) = CC(=O)OC1CCCC1CCBr: addition of hydrogen bromide to the C=C bond; -17.5; -6.0
C=CC1CCCC1OC(C)=O + C (methane) = C=CC1CCCC1OC=O + CC (ethane): exchange of groups with methane; 9.9; 9.8
C=CC1CCCC1OC(C)=O + Cl (hydrogen chloride) = CC(=O)OC1CCCC1C(C)Cl: addition of hydrogen chloride to the C=C bond; -19.7; -7.8